# Calculated bond lengths and angles (gas phase, atoms numbered as in the SMILES, hydrogens last)

## CC(=O)/C(O)=C(\F)[C@H](F)Sc1nnn[nH]1

bond: length (Å)
C1-C2: 1.494
C2=O3: 1.219
C2-C4: 1.493
C4-O5: 1.350
C4=C6: 1.341
C6-F7: 1.340
C6-C8: 1.483
C8-F9: 1.388
C8-S10: 1.808
S10-C11: 1.742
C11:N12: 1.315
N12:N13: 1.360
N13:N14: 1.291
N14:N15: 1.339
N15:C11: 1.344

angle: value (degrees)
C1-C2-O3: 122.9
C1-C2-C4: 121.8
O3-C2-C4: 115.3
C2-C4-O5: 113.8
C2-C4-C6: 126.8
O5-C4-C6: 119.4
C4-C6-F7: 121.1
C4-C6-C8: 124.1
F7-C6-C8: 114.8
C6-C8-F9: 109.2
C6-C8-S10: 114.5
F9-C8-S10: 110.2
C8-S10-C11: 99.9
S10-C11-N12: 126.0

## CC(=O)[C@H](O)C[C@H]1CC[C@H]2CC[C@@H](B(O)O)[C@@H]21

bond: length (Å)
C1-C2: 1.502
C2=O3: 1.214
C2-C4: 1.518
C4-O5: 1.404
C4-C6: 1.526
C6-C7: 1.521
C7-C8: 1.559
C8-C9: 1.558
C9-C10: 1.521
C10-C11: 1.519
C11-C12: 1.560
C12-C13: 1.564
C13-B14: 1.572
B14-O15: 1.370
B14-O16: 1.364
C13-C17: 1.532
C17-C7: 1.519
C17-C10: 1.517

angle: value (degrees)
C1-C2-O3: 122.3
C1-C2-C4: 118.3
O3-C2-C4: 119.3
C2-C4-O5: 109.8
C2-C4-C6: 111.7
O5-C4-C6: 110.4
C4-C6-C7: 112.2
C6-C7-C8: 113.7
C6-C7-C17: 114.7
C8-C7-C17: 102.0
C7-C8-C9: 107.0
C8-C9-C10: 103.0
C9-C10-C11: 125.6
C9-C10-C17: 102.5

## CC(=O)[C@H](O)C[C@H]1CC[C@@H]2CC[C@@H](B(O)O)[C@@H]21

bond: length (Å)
C1-C2: 1.502
C2=O3: 1.216
C2-C4: 1.526
C4-O5: 1.420
C4-C6: 1.522
C6-C7: 1.526
C7-C8: 1.530
C8-C9: 1.521
C9-C10: 1.536
C10-C11: 1.533
C11-C12: 1.527
C12-C13: 1.537
C13-B14: 1.589
B14-O15: 1.363
B14-O16: 1.368
C13-C17: 1.551
C17-C7: 1.547
C17-C10: 1.566

angle: value (degrees)
C1-C2-O3: 122.0
C1-C2-C4: 118.3
O3-C2-C4: 119.6
C2-C4-O5: 112.1
C2-C4-C6: 113.0
O5-C4-C6: 109.2
C4-C6-C7: 116.8
C6-C7-C8: 110.8
C6-C7-C17: 116.9
C8-C7-C17: 103.6
C7-C8-C9: 103.1
C8-C9-C10: 104.3
C9-C10-C11: 113.6
C9-C10-C17: 105.5

## CC(=O)[C@H](O)C[C@@H]1CCCCNC1

bond: length (Å)
C1-C2: 1.503
C2=O3: 1.214
C2-C4: 1.522
C4-O5: 1.403
C4-C6: 1.531
C6-C7: 1.528
C7-C8: 1.532
C8-C9: 1.531
C9-C10: 1.529
C10-C11: 1.520
C11-N12: 1.461
N12-C13: 1.463
C13-C7: 1.530

angle: value (degrees)
C1-C2-O3: 122.3
C1-C2-C4: 118.3
O3-C2-C4: 119.3
C2-C4-O5: 110.0
C2-C4-C6: 115.6
O5-C4-C6: 110.6
C4-C6-C7: 115.8
C6-C7-C8: 111.9
C6-C7-C13: 109.1
C8-C7-C13: 112.9
C7-C8-C9: 115.9
C8-C9-C10: 113.0
C9-C10-C11: 115.4
C10-C11-N12: 113.0

## CC(=O)[C@H](O)Cn1cnc(Br)c1OC[C@]12CCCC[C@H]1ONC2

bond: length (Å)
C1-C2: 1.498
C2=O3: 1.213
C2-C4: 1.528
C4-O5: 1.400
C4-C6: 1.537
C6-N7: 1.446
N7:C8: 1.362
C8:N9: 1.314
N9:C10: 1.364
C10-Br11: 1.863
C10:C12: 1.370
C12-O13: 1.345
O13-C14: 1.440
C14-C15: 1.514
C15-C16: 1.538
C16-C17: 1.524
C17-C18: 1.522
C18-C19: 1.522
C19-C20: 1.515
C20-O21: 1.426
O21-N22: 1.435
N22-C23: 1.477
C12:N7: 1.377
C20-C15: 1.536
C23-C15: 1.546

angle: value (degrees)
C1-C2-O3: 122.9
C1-C2-C4: 119.2
O3-C2-C4: 117.9
C2-C4-O5: 109.9
C2-C4-C6: 111.8
O5-C4-C6: 107.8
C4-C6-N7: 113.9
C6-N7-C8: 127.4
C6-N7-C12: 126.0
C8-N7-C12: 106.3
N7-C8-N9: 112.4
C8-N9-C10: 104.9
N9-C10-Br11: 122.6
N9-C10-C12: 111.0